## Calculated enthalpies of homolysis (gas phase, 298.15 K, machine-learned potential, ±2 kJ/mol)

### N#Cc1ccc(C(N)=O)o1

bond	radicals formed	enthalpy of homolysis (kJ/mol)
C-C	[C]#N + NC(=O)c1cc[c]o1	575.4
C-H	N#Cc1c[c]c(C(N)=O)o1 + hydrogen atom, [H]	511.1
C-H	N#Cc1[c]cc(C(N)=O)o1 + hydrogen atom, [H]	507.4
N-H	N#Cc1ccc(C([NH])=O)o1 + hydrogen atom, [H]	478.6
C-C	N#Cc1cc[c]o1 + N[C]=O	458.8
C-N	N#Cc1ccc([C]=O)o1 + amino radical, [NH2]	428.0

### N#Cc1ccc(C2CC2)o1

bond	radicals formed	enthalpy of homolysis (kJ/mol)
C-C	[C]#N + [c]1ccc(C2CC2)o1	581.8
C-C	N#Cc1cc[c]o1 + [CH]1CC1	513.7
C-H	N#Cc1c[c]c(C2CC2)o1 + hydrogen atom, [H]	503.9
C-H	N#Cc1[c]cc(C2CC2)o1 + hydrogen atom, [H]	501.7
C-H	N#Cc1ccc(C2[CH]C2)o1 + hydrogen atom, [H]	452.7
C-H	N#Cc1ccc([C]2CC2)o1 + hydrogen atom, [H]	399.1

### N#Cc1ccc(CN)o1

bond	radicals formed	enthalpy of homolysis (kJ/mol)
C-C	[C]#N + NCc1cc[c]o1	581.1
C-H	N#Cc1[c]cc(CN)o1 + hydrogen atom, [H]	505.2
C-H	N#Cc1c[c]c(CN)o1 + hydrogen atom, [H]	504.5
C-C	N#Cc1cc[c]o1 + [CH2]N	442.6
N-H	N#Cc1ccc(C[NH])o1 + hydrogen atom, [H]	425.8
C-H	N#Cc1ccc([CH]N)o1 + hydrogen atom, [H]	322.2
C-N	[CH2]c1ccc(C#N)o1 + amino radical, [NH2]	292.8

### N#Cc1ccc(OP(=O)(O)O)o1

bond	radicals formed	enthalpy of homolysis (kJ/mol)
C-C	[C]#N + O=P(O)(O)Oc1cc[c]o1	583.2
O-P	N#Cc1ccc(O[P](=O)O)o1 + hydroxyl radical, [OH]	516.0
C-H	N#Cc1c[c]c(OP(=O)(O)O)o1 + hydrogen atom, [H]	514.6
C-H	N#Cc1[c]cc(OP(=O)(O)O)o1 + hydrogen atom, [H]	506.1
O-H	N#Cc1ccc(OP([O])(=O)O)o1 + hydrogen atom, [H]	487.6
C-O	N#Cc1cc[c]o1 + [O]P(=O)(O)O	468.8
O-P	N#Cc1ccc([O])o1 + O=[P](O)O	296.6